Enthalpies of isomers, calculated (isolated molecules, 298.15 K):

C8H14O3S (±0.2 kcal/mol):

isomer                                        enthalpy above the lowest of these (kcal/mol)
CS(=O)(=O)[C@@H]1[C@@H]2CC[C@@H](CO)[C@@H]21  1.3
CS(=O)(=O)[C@@H]1[C@@H]2CC[C@H](CO)[C@@H]21   0.0

C10H13F3N4O2 (±0.3 kcal/mol):

isomer                                        enthalpy above the lowest of these (kcal/mol)
CC(=O)[C@@H]1CC[C@H](COc2ncn(C(F)(F)F)n2)N1   0.8
CC(=O)[C@@H]1CC[C@@H](COc2ncn(C(F)(F)F)n2)N1  0.0

C7H12O2S (±0.5 kcal/mol):

isomer                        enthalpy above the lowest of these (kcal/mol)
C[S@@](=O)[C@H](O)/C=C/C1CC1  41.5
C#CCC[C@@H](O)[C@@H](O)SC     34.9
CS[C@@H](O)C(=O)CC1CC1        16.1
O=C(CCO)SCC1CC1               10.6
CS/C=C/C(=O)CCCO              8.3
CO[C@@H]1CC[C@@H](SC)C1=O     6.9
CC(C)C1=CCCS1(=O)=O           5.4
C=C[C@@H](CC)OC(=O)CS         0.0

C16H32N2O2S (±0.3 kcal/mol):

isomer                                             enthalpy above the lowest of these (kcal/mol)
CSC1(N[C@@]2(CCO)N[C@@H]2O[C@H](C)C(C)(C)C)CCCC1   3.5
CSC1(N[C@@]2(CCO)N[C@@H]2O[C@@H](C)C(C)(C)C)CCCC1  3.2
CSC1(N[C@@]2(CCO)N[C@H]2O[C@@H](C)C(C)(C)C)CCCC1   0.8
CSC1(N[C@@]2(CCO)N[C@H]2O[C@H](C)C(C)(C)C)CCCC1    0.0

C14H18N6O3S (±0.3 kcal/mol):

isomer                                        enthalpy above the lowest of these (kcal/mol)
O=S(=O)(c1ncn[nH]1)c1cccc(/N=C\C2CCNCC2)c1NO  2.1
O=S(=O)(c1ncn[nH]1)c1cccc(/N=C/C2CCNCC2)c1NO  0.0

C6H8ClNO (±0.19 kcal/mol):

isomer                     enthalpy above the lowest of these (kcal/mol)
N#C[C@@H](CCCl)[C@@H]1CO1  0.9
N#C[C@@H](CCCl)[C@H]1CO1   0.0

C9H10ClN3O2 (±0.2 kcal/mol):

isomer                           enthalpy above the lowest of these (kcal/mol)
C[C@@H](CCl)c1ccnnc1C(=O)/C=N\O  1.5
C[C@@H](CCl)c1ccnnc1C(=O)/C=N/O  0.0

C4H8O2S2 (±0.18 kcal/mol):

isomer                     enthalpy above the lowest of these (kcal/mol)
C[S@@](=O)/C=C\[C@@H](O)S  1.1
C[S@@](=O)/C=C/[C@H](O)S   0.3
C[S@@](=O)/C=C/[C@@H](O)S  0.2
C[S@@](=O)/C=C\[C@H](O)S   0.0